## Computed conformers of O/N=C(\CC(F)(F)F)[C@@H]1CO1 (isolated molecules, atoms numbered as in the SMILES, hydrogens last, ±0.004 eV)

{"conformer": "1", "shape": "H12-O1-N2-C3 178°; N2-C3-C4-C5 87°; C3-C4-C5-F6 60°; N2-C3-C9-C10 -157°", "energy_above_the_lowest_ev": 0.000}
{"conformer": "2", "shape": "H12-O1-N2-C3 -180°; N2-C3-C4-C5 -98°; C3-C4-C5-F6 60°; N2-C3-C9-C10 -40°", "energy_above_the_lowest_ev": 0.067}